Calculated reaction energies (gas phase, 298.15 K, from a machine-learned potential, ±0.6 kcal/mol)

| reaction | type | ΔH (kcal/mol) | Gibbs energy of reaction (kcal/mol) | log10 K |
| --- | --- | --- | --- | --- |
| CC#CC=C(C)B(O)O + 1,3-butadiene (C=CC=C) → CC#CC1CC=CCC1(C)B(O)O | Diels-Alder reaction with 1,3-butadiene | -32.5 | -17.2 | 12.6 |
| CC#CC=C(C)B(O)O + chlorine (ClCl) → CC#CC=C(CCl)B(O)O + hydrogen chloride (Cl) | chlorination of a saturated carbon | -27.1 | -26.7 | 19.6 |
| CC#CC=C(C)B(O)O + water (O) → CC#CCC(C)(O)B(O)O | addition of water to the C=C bond | -5.2 | 6.1 | -4.5 |
| CC#CC=C(C)B(O)O + bromine (BrBr) → CC#CC(Br)C(C)(Br)B(O)O | addition of bromine to the C=C bond | -20.7 | -8.9 | 6.5 |
| CC#CC=C(C)B(O)O + chlorine (ClCl) → CC(=CC#CCCl)B(O)O + hydrogen chloride (Cl) | chlorination of a saturated carbon | -23.5 | -22.6 | 16.6 |
| CC#CC=C(C)B(O)O + methane (C) → propyne (C#CC) + CC=C(C)B(O)O | exchange of groups with methane | 12.0 | 10.9 | -8.0 |
| CC#CC=C(C)B(O)O + hydrogen ([H][H]) → CC#CCC(C)B(O)O | hydrogenation of the C=C bond | -21.4 | -12.6 | 9.2 |
| CC#CC=C(C)B(O)O + hydrogen bromide (Br) → CC#CC(Br)C(C)B(O)O | addition of hydrogen bromide to the C=C bond | -7.3 | 3.5 | -2.6 |
| C=Cc1ccc(CN)s1 + chlorine (ClCl) → C=Cc1ccc(C(N)Cl)s1 + hydrogen chloride (Cl) | chlorination of a saturated carbon | -32.8 | -32.0 | 23.5 |
| C=Cc1ccc(CN)s1 + hydrogen ([H][H]) → CCc1ccc(CN)s1 | hydrogenation of the C=C bond | -27.1 | -18.6 | 13.7 |
| C=Cc1ccc(CN)s1 + hydrogen bromide (Br) → NCc1ccc(CCBr)s1 | addition of hydrogen bromide to the C=C bond | -13.6 | -3.3 | 2.5 |
| C=Cc1ccc(CN)s1 + hydrogen bromide (Br) → CC(Br)c1ccc(CN)s1 | addition of hydrogen bromide to the C=C bond | -15.1 | -4.4 | 3.2 |
| C=Cc1ccc(CN)s1 + hydrogen chloride (Cl) → CC(Cl)c1ccc(CN)s1 | addition of hydrogen chloride to the C=C bond | -12.8 | -2.1 | 1.5 |
| C=Cc1ccc(CN)s1 + hydrogen chloride (Cl) → NCc1ccc(CCCl)s1 | addition of hydrogen chloride to the C=C bond | -11.5 | -1.2 | 0.9 |
| C=Cc1ccc(CN)s1 + water (O) → CC(O)c1ccc(CN)s1 | addition of water to the C=C bond | -8.0 | 3.2 | -2.3 |
| C=Cc1ccc(CN)s1 + nitric acid (O[N+](=O)[O-]) → C=Cc1sc(CN)cc1[N+](=O)[O-] + water (O) | nitration of the aromatic ring with nitric acid | -28.4 | -26.9 | 19.7 |
| CN(C)COC(=O)CF + methane (C) → CCF + CN(C)COC=O | exchange of groups with methane | 3.9 | 2.2 | -1.6 |
| CN(C)COC(=O)CF + methane (C) → CC(=O)OCN(C)C + fluoromethane (CF) | exchange of groups with methane | 0.6 | -1.0 | 0.7 |
| CN(C)COC(=O)CF + chlorine (ClCl) → CN(C)COC(=O)C(F)Cl + hydrogen chloride (Cl) | chlorination of a saturated carbon | -28.0 | -26.7 | 19.6 |
| CN(C)COC(=O)CF + water (O) → CN(C)CO + O=C(O)CF | hydrolysis of the C(=O)-O bond | 4.6 | 3.6 | -2.6 |
| CN(C)COC(=O)CF + chlorine (ClCl) → CN(CCl)COC(=O)CF + hydrogen chloride (Cl) | chlorination of a saturated carbon | -31.7 | -30.9 | 22.7 |
| CC1CC(C=O)C(=O)O1 + chlorine (ClCl) → CC1OC(=O)C(C=O)C1Cl + hydrogen chloride (Cl) | chlorination of a saturated carbon | -27.7 | -27.1 | 19.9 |
| CC1CC(C=O)C(=O)O1 + hydrogen cyanide (C#N) → CC1CC(C(O)C#N)C(=O)O1 | addition of hydrogen cyanide to the carbonyl group | -15.7 | -4.0 | 2.9 |
| CC1CC(C=O)C(=O)O1 + methane (C) → formaldehyde (C=O) + CC1CC(C)C(=O)O1 | exchange of groups with methane | 8.6 | 7.6 | -5.5 |
| CC1CC(C=O)C(=O)O1 + hydroxylamine (NO) → CC1CC(C=NO)C(=O)O1 + water (O) | oxime formation | -13.1 | -11.5 | 8.4 |
| CC1CC(C=O)C(=O)O1 + water (O) → CC1CC(C(O)O)C(=O)O1 | hydration of the carbonyl group | -10.9 | 1.3 | -0.9 |
| CC1CC(C=O)C(=O)O1 + hydrogen ([H][H]) → CC1CC(CO)C(=O)O1 | hydrogenation of the C=O bond | -20.4 | -11.1 | 8.1 |
| CC1CC(C=O)C(=O)O1 + methylamine (CN) → CN=CC1CC(C)OC1=O + water (O) | imine formation with methylamine | -6.1 | -4.7 | 3.4 |
| CC1CC(C=O)C(=O)O1 + methanol (CO) → COC(O)C1CC(C)OC1=O | addition of methanol to the carbonyl group | -15.7 | -2.2 | 1.6 |
| CC(=O)CC1NC(=O)C1C1CO1 + chlorine (ClCl) → O=C(CCl)CC1NC(=O)C1C1CO1 + hydrogen chloride (Cl) | chlorination of a saturated carbon | -24.1 | -23.3 | 17.1 |
| CC(=O)CC1NC(=O)C1C1CO1 + methylamine (CN) → CN=C(C)CC1NC(=O)C1C1CO1 + water (O) | imine formation with methylamine | -0.3 | 0.4 | -0.3 |
| CC(=O)CC1NC(=O)C1C1CO1 + water (O) → CC(O)(O)CC1NC(=O)C1C1CO1 | hydration of the carbonyl group | -4.0 | 7.9 | -5.8 |
| CC(=O)CC1NC(=O)C1C1CO1 + methanol (CO) → COC(C)(O)CC1NC(=O)C1C1CO1 | addition of methanol to the carbonyl group | -7.8 | 6.2 | -4.5 |
| CC(=O)CC1NC(=O)C1C1CO1 + methane (C) → acetaldehyde (CC=O) + CCC1NC(=O)C1C1CO1 | exchange of groups with methane | 10.6 | 8.5 | -6.3 |
| CC(=O)CC1NC(=O)C1C1CO1 + methane (C) → ethane (CC) + O=CCC1NC(=O)C1C1CO1 | exchange of groups with methane | 11.0 | 10.6 | -7.8 |
| CC(=O)CC1NC(=O)C1C1CO1 + chlorine (ClCl) → CC(=O)CC1NC(=O)C1(Cl)C1CO1 + hydrogen chloride (Cl) | chlorination of a saturated carbon | -28.4 | -27.6 | 20.3 |
| CC(=O)CC1NC(=O)C1C1CO1 + hydrogen cyanide (C#N) → CC(O)(C#N)CC1NC(=O)C1C1CO1 | addition of hydrogen cyanide to the carbonyl group | -7.6 | 4.2 | -3.1 |
| CC(C)c1cccc(CCCN)c1 + nitric acid (O[N+](=O)[O-]) → CC(C)c1cc(CCCN)ccc1[N+](=O)[O-] + water (O) | nitration of the aromatic ring with nitric acid | -28.6 | -27.0 | 19.8 |
| CC(C)c1cccc(CCCN)c1 + nitric acid (O[N+](=O)[O-]) → CC(C)c1ccc([N+](=O)[O-])c(CCCN)c1 + water (O) | nitration of the aromatic ring with nitric acid | -30.0 | -28.1 | 20.6 |
| CC(C)c1cccc(CCCN)c1 + chlorine (ClCl) → CC(C)c1cccc(CCCN)c1Cl + hydrogen chloride (Cl) | chlorination of the aromatic ring | -29.2 | -28.4 | 20.8 |
| CC(C)c1cccc(CCCN)c1 + chlorine (ClCl) → CC(C)c1cccc(C(Cl)CCN)c1 + hydrogen chloride (Cl) | chlorination of a saturated carbon | -30.5 | -30.0 | 22.0 |
| CC(C)c1cccc(CCCN)c1 + methane (C) → CCCN + Cc1cccc(C(C)C)c1 | exchange of groups with methane | 3.6 | 0.2 | -0.2 |
| CC(C)c1cccc(CCCN)c1 + chlorine (ClCl) → CC(C)c1cccc(CC(Cl)CN)c1 + hydrogen chloride (Cl) | chlorination of a saturated carbon | -33.0 | -32.1 | 23.5 |
| CC(C)c1cccc(CCCN)c1 + chlorine (ClCl) → CC(C)c1cc(Cl)cc(CCCN)c1 + hydrogen chloride (Cl) | chlorination of the aromatic ring | -30.5 | -29.8 | 21.9 |